Bonds broken and formed (calculated, isolated molecules, 298.15 K, bond dissociation enthalpies in kJ/mol, machine-learned potential, ±1.9 kJ/mol):

CC(=CO)N(C)C + S -> CC(S)=CO + CNC: ΔH 6.3 kJ/mol
  broken: C-N in CC(=CO)N(C)C 390.1, S-H in S 380.5
  formed: C-S in CC(S)=CO 371.7, N-H in CNC 392.6